Computed vibrations (gas phase, harmonic)

C[C@@H](c1cnnc(S)c1)[C@@H](O)N(N)/C=N/c1nnn[nH]1, C9H13N9OS:

Harmonic vibrations (cm^-1): 38, 45, 51, 59, 79, 97, 130, 138, 149, 191, 220, 224, 232, 242, 257, 273, 287, 302, 314, 372, 384, 408, 431, 438, 455, 477, 527, 542, 577, 625, 630, 685, 724, 729, 763, 765, 831, 884, 904, 916, 921, 936, 943, 1005, 1006, 1022, 1031, 1056, 1069, 1084, 1085, 1103, 1116, 1132, 1135, 1146, 1218, 1233, 1243, 1267, 1272, 1310, 1345, 1349, 1355, 1368, 1400, 1411, 1417, 1425, 1429, 1440, 1460, 1504, 1511, 1565, 1602, 1628, 1673, 1693, 2707, 3044, 3054, 3079, 3120, 3124, 3142, 3179, 3179, 3440, 3530, 3646, 3786
Zero-point energy: 156.3 kcal/mol
Entropy at 298.15 K (vibrations below 60 cm^-1 counted as 60): 585.6 J/(mol K)
Rotational constants (GHz): 0.500, 0.265, 0.217

C[C@@H](c1cnnc(S)c1)[C@@H](O)N(N)/C=N\c1nnn[nH]1, C9H13N9OS:

Harmonic vibrations (cm^-1): 18, 28, 44, 50, 76, 113, 144, 154, 164, 174, 192, 212, 234, 248, 272, 275, 305, 325, 351, 361, 400, 435, 446, 470, 492, 528, 585, 591, 623, 642, 704, 722, 729, 744, 758, 764, 790, 857, 885, 904, 913, 933, 947, 977, 1012, 1013, 1020, 1039, 1065, 1085, 1097, 1107, 1115, 1124, 1143, 1159, 1214, 1225, 1261, 1273, 1301, 1325, 1339, 1343, 1364, 1381, 1405, 1412, 1423, 1423, 1433, 1452, 1480, 1503, 1511, 1568, 1583, 1634, 1673, 1707, 2709, 3044, 3052, 3087, 3121, 3150, 3169, 3177, 3180, 3470, 3539, 3562, 3669
Zero-point energy: 156.9 kcal/mol
Entropy at 298.15 K (vibrations below 60 cm^-1 counted as 60): 580.6 J/(mol K)
Rotational constants (GHz): 0.646, 0.165, 0.159

C[C@@H](c1cnnc(S)c1)[C@H](O)N(N)/C=N/c1nnn[nH]1, C9H13N9OS:

Harmonic vibrations (cm^-1): 13, 21, 25, 32, 72, 95, 113, 133, 163, 172, 190, 212, 225, 250, 264, 274, 280, 288, 316, 346, 360, 375, 420, 442, 453, 473, 520, 557, 567, 597, 624, 690, 724, 734, 760, 761, 851, 871, 906, 910, 919, 935, 936, 1006, 1011, 1017, 1041, 1057, 1062, 1079, 1083, 1099, 1120, 1127, 1138, 1156, 1211, 1222, 1248, 1269, 1280, 1317, 1337, 1349, 1366, 1368, 1404, 1414, 1416, 1422, 1439, 1457, 1499, 1504, 1512, 1571, 1609, 1634, 1659, 1675, 2709, 3041, 3044, 3085, 3121, 3138, 3139, 3181, 3190, 3453, 3541, 3677, 3829
Zero-point energy: 156.1 kcal/mol
Entropy at 298.15 K (vibrations below 60 cm^-1 counted as 60): 596.0 J/(mol K)
Rotational constants (GHz): 0.971, 0.105, 0.100

C[C@@H](c1cnnc(S)c1)[C@H](O)N(N)/C=N\c1nnn[nH]1, C9H13N9OS:

Harmonic vibrations (cm^-1): 26, 38, 42, 57, 64, 111, 133, 150, 162, 181, 198, 216, 235, 261, 276, 282, 293, 322, 354, 356, 391, 429, 449, 468, 492, 536, 583, 592, 620, 699, 708, 720, 723, 754, 769, 774, 797, 853, 888, 916, 916, 942, 965, 987, 1002, 1014, 1022, 1024, 1066, 1080, 1087, 1087, 1115, 1123, 1138, 1173, 1218, 1225, 1262, 1273, 1296, 1317, 1336, 1337, 1375, 1383, 1414, 1422, 1425, 1429, 1432, 1454, 1484, 1504, 1509, 1564, 1582, 1625, 1678, 1708, 2709, 3042, 3046, 3083, 3125, 3139, 3165, 3173, 3217, 3476, 3495, 3573, 3671
Zero-point energy: 157.0 kcal/mol
Entropy at 298.15 K (vibrations below 60 cm^-1 counted as 60): 582.3 J/(mol K)
Rotational constants (GHz): 0.694, 0.152, 0.144